## Tautomeric equilibria, computed (gas phase, 298.15 K, ±1.4 to 3 kJ/mol)

tautomer A,tautomer B,ΔH (A to B) (kJ/mol),ΔG (A to B) (kJ/mol)
N#CCCC(=O)O,N#CCC=C(O)O,104.0,105.4
CCC(C(C)=O)C(=O)NCCc1ccccc1,CCC(C(=O)NCCc1ccccc1)=C(C)O,-0.2,0.6
CCC(C(C)=O)C(=O)NCCc1ccccc1,CCC(C(C)=O)C(O)=NCCc1ccccc1,52.3,53.5
CCC(C(C)=O)C(=O)NCCc1ccccc1,C=C(O)C(CC)=C(O)NCCc1ccccc1,143.9,147.1
C=Cc1cc(C(C)=O)on1,C=Cc1cc(C(=C)O)on1,43.6,45.9
CC(C)C=C[N+](=O)[O-],CC(C)C=C=[N+]([O-])O,157.1,155.0
CC(=O)C(C)(C)CC(N)=O,C=C(O)C(C)(C)CC(=N)O,108.3,110.8
CC(=O)C(C)(C)CC(N)=O,C=C(O)C(C)(C)CC(N)=O,50.0,53.2
CC(=O)C(C)(C)CC(N)=O,CC(=O)C(C)(C)C=C(N)O,95.4,96.9
CC(=O)C(C)(C)CC(N)=O,CC(=O)C(C)(C)CC(=N)O,54.6,55.5
NCCC(C=O)C=O,NCCC(C=O)=CO,-33.5,-26.3
CC(=O)CCC(=C=O)C1CCC1,C=C(O)CCC(=C=O)C1CCC1,49.7,50.5
CC(=O)CCC(=C=O)C1CCC1,CC(O)=CCC(=C=O)C1CCC1,44.9,44.6
CC(=O)CC1CCC=CC1C=O,CC(=O)CC1CCC=CC1=CO,15.5,21.3
CC(=O)CC1CCC=CC1C=O,CC(O)=CC1CCC=CC1=CO,46.9,54.7
CC(=O)CC1CCC=CC1C=O,C=C(O)CC1CCC=CC1C=O,45.0,52.7
CC(=O)CC1CCC=CC1C=O,C=C(O)CC1CCC=CC1=CO,58.6,65.5